**Calculated geometry (isolated molecules, Å, at the energy minimum)**

29
C11H16OS
H -2.62 0.63 0.50
S 0.62 2.07 1.69
H -1.99 -1.92 -2.15
H -1.66 -0.49 -3.15
C 0.52 -0.63 0.94
H 1.05 -2.57 1.69
H -2.65 -1.14 0.39
H 1.81 4.16 1.25
H 3.32 2.94 -0.52
C 2.54 2.46 0.05
H 2.41 -0.33 2.69
C -1.14 -0.31 -0.95
C -1.95 -0.83 -2.16
C -3.21 -0.22 -1.52
C 1.16 0.73 0.77
H -0.77 0.70 -1.16
C -2.47 -0.21 -0.16
H 2.35 -1.76 0.83
H 2.67 0.40 -0.74
H -0.30 -0.53 1.65
H -4.14 -0.78 -1.59
C 2.19 1.09 -0.06
O 2.01 -1.20 2.80
C 1.53 -1.61 1.53
H 0.78 -1.25 -1.11
C -0.03 -1.16 -0.39
C 1.76 3.12 0.97
H -3.39 0.80 -1.87
H -0.41 -2.18 -0.22
SMILES: OC[C@H](CC1CCC1)c1cccs1